## Geometry, computed (gas phase, Å, at the energy minimum)

27
C14H10O2S
C -4.379 -3.008 -0.965
H 2.557 2.886 2.395
C 3.140 1.685 -1.226
H 3.293 1.338 -2.238
H -5.622 -1.593 -2.044
C -4.740 -1.803 -1.465
C -1.580 -1.274 0.318
O -3.205 -2.914 -0.282
C 2.056 1.452 0.894
C 0.349 -0.105 1.313
H -0.809 -3.196 0.895
C -0.675 -2.126 0.892
C 3.826 2.798 -0.760
O 1.207 0.832 1.794
H -4.823 -3.985 -0.998
C 2.249 1.000 -0.403
S -1.095 0.375 0.483
C -3.717 -0.886 -1.068
H 4.148 4.099 0.920
H 4.512 3.324 -1.407
H 1.719 0.132 -0.766
C 2.735 2.564 1.379
C -2.813 -1.611 -0.352
C 3.620 3.233 0.547
H 1.265 -1.931 1.966
H -3.655 0.166 -1.287
C 0.439 -1.453 1.466
SMILES: c1ccc(Oc2ccc(-c3ccco3)s2)cc1

25
C12H10O2S
H -3.317 2.303 -0.074
C -2.876 -1.211 -1.606
C -4.133 -0.626 -1.558
O 4.200 0.934 2.174
H 2.513 0.224 3.237
H 1.519 0.401 -2.161
C 3.053 0.101 2.304
H 3.382 1.042 -0.366
C 1.505 0.115 -1.121
H 4.774 -0.996 1.496
H -5.280 1.094 -0.971
C -1.928 0.747 -0.545
H 4.828 -0.742 3.323
C -1.784 -0.517 -1.100
H -4.984 -1.163 -1.953
H -2.723 -2.193 -2.031
H -1.070 1.278 -0.160
S 0.749 -0.918 1.117
O -0.566 -1.162 -1.215
C 2.228 -0.032 1.086
C 0.503 -0.622 -0.573
C 4.404 -0.469 2.365
C 2.501 0.454 -0.159
C -4.300 0.641 -1.006
C -3.198 1.318 -0.503
SMILES: c1ccc(Oc2ccc([C@H]3CO3)s2)cc1

23
C11H10OS
H 0.334 1.925 -1.628
H 1.985 -0.111 -1.936
H 3.318 -3.472 -1.146
C -2.517 3.755 0.564
C 1.273 -0.024 -1.129
H -3.810 3.382 2.268
C 1.889 -2.238 0.019
C -0.408 0.950 0.142
C 2.354 -2.990 -1.195
H 0.239 -3.491 -0.762
H -2.732 4.720 0.144
O -1.532 3.047 -0.052
S -0.076 -0.519 0.980
C 0.388 1.075 -0.966
H 1.443 -4.404 0.262
H -2.433 1.012 2.344
C -3.024 3.060 1.610
H 2.094 -2.581 -2.160
C 1.145 -0.973 -0.154
H 2.544 -2.274 0.880
C -2.304 1.825 1.651
C 1.239 -3.545 -0.358
C -1.411 1.869 0.623
SMILES: c1coc(-c2ccc(C3CC3)s2)c1

21
C10H8O2S
H 1.501 1.661 -4.555
C 0.084 0.134 -0.650
H -0.841 -1.031 5.003
H -1.811 1.600 1.688
O 0.732 1.161 -2.702
O -2.232 -0.203 3.625
C 0.788 0.055 -1.907
C -0.911 -0.344 1.568
H -0.740 2.121 -0.681
C -1.199 0.915 1.123
C 1.530 -0.916 -2.508
C -1.318 -0.966 2.843
C -0.629 1.191 -0.148
H 1.741 -1.893 -2.109
H -0.287 0.493 4.123
H 2.566 -0.854 -4.508
C 1.961 -0.375 -3.760
H -1.535 -2.027 2.811
S 0.057 -1.207 0.434
C 1.451 0.878 -3.822
C -0.909 -0.393 4.131
SMILES: c1coc(-c2ccc([C@H]3CO3)s2)c1